Effects of one substituent, computed (gas phase, 298.15 K, from a machine-learned potential, ±0.6 kcal/mol)

Bond dissociation enthalpy

{"substituent": "phenyl", "molecule": "COC(C)(Cc1ccccc1)OC", "product": "C[O] + CO[C](C)Cc1ccccc1", "bond_dissociation_enthalpy_kcal_per_mol": 89.5}
{"substituent": "hydroxy", "molecule": "COC(C)(CO)OC", "product": "C[O] + CO[C](C)CO", "bond_dissociation_enthalpy_kcal_per_mol": 90.0}
{"substituent": "vinyl", "molecule": "C=CCC(C)(OC)OC", "product": "C=CC[C](C)OC + C[O]", "bond_dissociation_enthalpy_kcal_per_mol": 90.1}
{"substituent": "allyl", "molecule": "C=CCCC(C)(OC)OC", "product": "C=CCC[C](C)OC + C[O]", "bond_dissociation_enthalpy_kcal_per_mol": 89.7}
{"substituent": "H", "molecule": "COC(C)(C)OC", "product": "C[O] + CO[C](C)C", "bond_dissociation_enthalpy_kcal_per_mol": 89.9}

Hydration of the carbonyl group with O

{"substituent": "methoxycarbonyl", "molecule": "COC(=O)CC(=O)c1cccc(Cl)c1", "product": "COC(=O)CC(O)(O)c1cccc(Cl)c1", "reaction_enthalpy_kcal_per_mol": -8.0}
{"substituent": "dimethylamino", "molecule": "CN(C)CC(=O)c1cccc(Cl)c1", "product": "CN(C)CC(O)(O)c1cccc(Cl)c1", "reaction_enthalpy_kcal_per_mol": -7.4}
{"substituent": "methylthio", "molecule": "CSCC(=O)c1cccc(Cl)c1", "product": "CSCC(O)(O)c1cccc(Cl)c1", "reaction_enthalpy_kcal_per_mol": -6.3}
{"substituent": "tert-butyl", "molecule": "CC(C)(C)CC(=O)c1cccc(Cl)c1", "product": "CC(C)(C)CC(O)(O)c1cccc(Cl)c1", "reaction_enthalpy_kcal_per_mol": -1.6}
{"substituent": "methoxy", "molecule": "COCC(=O)c1cccc(Cl)c1", "product": "COCC(O)(O)c1cccc(Cl)c1", "reaction_enthalpy_kcal_per_mol": -7.2}

Proton affinity

{"substituent": "bromo", "molecule": "C#CCNS(=O)(=O)CBr", "product": "C#CCNS(=O)(=[OH+])CBr", "proton_affinity_kcal_per_mol": 188.4}
{"substituent": "hydroxy", "molecule": "C#CCNS(=O)(=O)CO", "product": "C#CCNS(=O)(=[OH+])CO", "proton_affinity_kcal_per_mol": 191.2}
{"substituent": "fluoro", "molecule": "C#CCNS(=O)(=O)CF", "product": "C#CCNS(=O)(=[OH+])CF", "proton_affinity_kcal_per_mol": 184.0}
{"substituent": "methoxycarbonyl", "molecule": "C#CCNS(=O)(=O)CC(=O)OC", "product": "C#CCNS(=O)(=[OH+])CC(=O)OC", "proton_affinity_kcal_per_mol": 199.1}
{"substituent": "benzyl", "molecule": "C#CCNS(=O)(=O)CCc1ccccc1", "product": "C#CCNS(=O)(=[OH+])CCc1ccccc1", "proton_affinity_kcal_per_mol": 201.8}